Conformers, computed (isolated molecules, atoms numbered as in the SMILES, hydrogens last, from a machine-learned potential, ±0.004 eV):

**C=C[C@@](N)(O)CC#CC**

conformer	shape	ΔE (eV)
1	C1-C2-C3-N4 -128°; C2-C3-N4-H13 -175°; C2-C3-O5-H15 169°; C2-C3-C6-C7 -179°	0.000
2	C1-C2-C3-N4 -116°; C2-C3-N4-H13 57°; C2-C3-O5-H15 74°; C2-C3-C6-C7 -69°	0.018
3	C1-C2-C3-N4 -114°; C2-C3-N4-H13 -76°; C2-C3-O5-H15 -156°; C2-C3-C6-C7 63°	0.047
4	C1-C2-C3-N4 -114°; C2-C3-N4-H13 42°; C2-C3-O5-H15 -157°; C2-C3-C6-C7 63°	0.048
5	C1-C2-C3-N4 19°; C2-C3-N4-H13 43°; C2-C3-O5-H15 -164°; C2-C3-C6-C7 68°	0.074

**C=C[C@@](N)(O)CC(N)=O**

conformer	shape	ΔE (eV)
1	C1-C2-C3-N4 -129°; C2-C3-N4-H13 174°; C2-C3-O5-H15 172°; C2-C3-C6-C7 177°; C3-C6-C7-N8 -155°; hydrogen bond O5-H···O9 1.97 Å	0.000
2	C1-C2-C3-N4 -125°; C2-C3-N4-H13 174°; C2-C3-O5-H15 81°; C2-C3-C6-C7 -64°; C3-C6-C7-N8 135°; hydrogen bond O5-H···O9 1.87 Å	0.016
3	C1-C2-C3-N4 19°; C2-C3-N4-H13 59°; C2-C3-O5-H15 73°; C2-C3-C6-C7 -59°; C3-C6-C7-N8 145°; hydrogen bond O5-H···O9 1.91 Å	0.042
4	C1-C2-C3-N4 112°; C2-C3-N4-H13 168°; C2-C3-O5-H15 176°; C2-C3-C6-C7 -180°; C3-C6-C7-N8 -157°; hydrogen bond O5-H···O9 1.97 Å	0.098
5	C1-C2-C3-N4 -111°; C2-C3-N4-H13 55°; C2-C3-O5-H15 64°; C2-C3-C6-C7 51°; C3-C6-C7-N8 48°; hydrogen bond N8-H···N4 2.09 Å	0.106

**C=C[C@@](N)(O)CC=O**

conformer	shape	ΔE (eV)
1	C1-C2-C3-N4 18°; C2-C3-N4-H12 176°; C2-C3-O5-H14 62°; C2-C3-C6-C7 -64°; C3-C6-C7-O8 -9°; hydrogen bond O5-H···O8 2.06 Å	0.000
2	C1-C2-C3-N4 -118°; C2-C3-N4-H12 50°; C2-C3-O5-H14 -159°; C2-C3-C6-C7 63°; C3-C6-C7-O8 10°; hydrogen bond N4-H···O8 2.22 Å	0.045
3	C1-C2-C3-N4 115°; C2-C3-N4-H12 50°; C2-C3-O5-H14 68°; C2-C3-C6-C7 -69°; C3-C6-C7-O8 -13°; hydrogen bond O5-H···O8 2.00 Å	0.052
4	C1-C2-C3-N4 20°; C2-C3-N4-H12 48°; C2-C3-O5-H14 -163°; C2-C3-C6-C7 68°; C3-C6-C7-O8 18°; hydrogen bond N4-H···O8 2.15 Å	0.076
5	C1-C2-C3-N4 -134°; C2-C3-N4-H12 62°; C2-C3-O5-H14 -62°; C2-C3-C6-C7 -173°; C3-C6-C7-O8 -81°	0.085

**C=C[C@@](N)(O)CCC#N**

conformer	shape	ΔE (eV)
1	C1-C2-C3-N4 11°; C2-C3-N4-H13 174°; C2-C3-O5-H15 -54°; C2-C3-C6-C7 64°; C3-C6-C7-C8 180°	0.000
2	C1-C2-C3-N4 -115°; C2-C3-N4-H13 40°; C2-C3-O5-H15 -155°; C2-C3-C6-C7 -64°; C3-C6-C7-C8 -177°	0.019
3	C1-C2-C3-N4 -136°; C2-C3-N4-H13 167°; C2-C3-O5-H15 -59°; C2-C3-C6-C7 176°; C3-C6-C7-C8 177°	0.031
4	C1-C2-C3-N4 -132°; C2-C3-N4-H13 177°; C2-C3-O5-H15 -62°; C2-C3-C6-C7 -166°; C3-C6-C7-C8 -63°	0.034
5	C1-C2-C3-N4 -130°; C2-C3-N4-H13 -180°; C2-C3-O5-H15 168°; C2-C3-C6-C7 -72°; C3-C6-C7-C8 -80°	0.038

**C=C[C@@](N)(O)CCCl**

conformer	shape	ΔE (eV)
1	C1-C2-C3-N4 -130°; C2-C3-N4-H12 172°; C2-C3-O5-H14 169°; C2-C3-C6-C7 158°; C3-C6-C7-Cl8 60°	0.000
2	C1-C2-C3-N4 22°; C2-C3-N4-H12 63°; C2-C3-O5-H14 71°; C2-C3-C6-C7 -42°; C3-C6-C7-Cl8 -63°	0.031
3	C1-C2-C3-N4 13°; C2-C3-N4-H12 55°; C2-C3-O5-H14 -54°; C2-C3-C6-C7 -175°; C3-C6-C7-Cl8 177°	0.034
4	C1-C2-C3-N4 22°; C2-C3-N4-H12 40°; C2-C3-O5-H14 -159°; C2-C3-C6-C7 51°; C3-C6-C7-Cl8 71°	0.043
5	C1-C2-C3-N4 25°; C2-C3-N4-H12 64°; C2-C3-O5-H14 -179°; C2-C3-C6-C7 -56°; C3-C6-C7-Cl8 -175°	0.055

**C=C[C@@](N)(O)CCl**

conformer	shape	ΔE (eV)
1	C1-C2-C3-N4 -130°; C2-C3-N4-H11 65°; C2-C3-O5-H13 170°; C2-C3-C6-Cl7 -179°	0.000
2	C1-C2-C3-N4 -116°; C2-C3-N4-H11 54°; C2-C3-O5-H13 72°; C2-C3-C6-Cl7 -69°	0.032
3	C1-C2-C3-N4 -114°; C2-C3-N4-H11 40°; C2-C3-O5-H13 -154°; C2-C3-C6-Cl7 63°	0.060
4	C1-C2-C3-N4 18°; C2-C3-N4-H11 -79°; C2-C3-O5-H13 -160°; C2-C3-C6-Cl7 67°	0.085
5	C1-C2-C3-N4 -138°; C2-C3-N4-H11 58°; C2-C3-O5-H13 -63°; C2-C3-C6-Cl7 173°	0.088